## Calculated deprotonation enthalpies of N#CC(O)CC1CC1 (isolated molecules, 298.15 K, machine-learned potential, ±1.9 kJ/mol)

| ion formed | atom | deprotonation enthalpy (kJ/mol) |
| --- | --- | --- |
| N#CC([O-])CC1CC1 | O | 1487.9 |
| N#C[C-](O)CC1CC1 | C | 1570.9 |